## Calculated electron affinities of radicals (isolated molecules, 298.15 K, ±0.02 eV)

radical: anion; electron affinity (eV)
NC(=O)[C]1COC(C2CC2)C1: NC(=O)[C-]1COC(C2CC2)C1; 1.571
C[CH]C(=O)C=CCC(C)=O: C[CH-]C(=O)C=CCC(C)=O; 2.194
[CH2]C(=O)OCNc1cccc(C(N)=O)c1: [CH2-]C(=O)OCNc1cccc(C(N)=O)c1; 2.241
[CH2]C(=O)CC=CC(=O)CC: [CH2-]C(=O)CC=CC(=O)CC; 2.303
CC(=O)OC[N]c1cccc(C(N)=O)c1: CC(=O)OC[N-]c1cccc(C(N)=O)c1; 2.419
CCC(=O)C=C[CH]C(C)=O: CCC(=O)C=C[CH-]C(C)=O; 2.520
CC(=O)OCNc1cccc(C([NH])=O)c1: CC(=O)OCNc1cccc(C([NH-])=O)c1; 3.043
[NH]C(=O)C1COC(C2CC2)C1: [NH-]C(=O)C1COC(C2CC2)C1; 3.085